Tautomeric equilibria, calculated (isolated molecules, 298.15 K, ±0.5 kcal/mol)

tautomer A	tautomer B	ΔH (A to B) (kcal/mol)	ΔG (A to B) (kcal/mol)
O=C1C=Cc2ccc(Cc3ccccc3)nc2C1	Oc1ccc2ccc(Cc3ccccc3)nc2c1	-9.6	-8.8
O=C1C=CC2=CCC(Cc3ccccc3)=NC2=C1	Oc1ccc2ccc(Cc3ccccc3)nc2c1	-26.3	-25.7
O=C1C=CC2=C(C1)NC(=Cc1ccccc1)C=C2	Oc1ccc2ccc(Cc3ccccc3)nc2c1	-25.8	-24.9
Oc1ccc2c(c1)NC(=Cc1ccccc1)C=C2	Oc1ccc2ccc(Cc3ccccc3)nc2c1	-10.9	-10.7
O=C1CC=c2ccc(Cl)cc2=N1	Oc1ccc2ccc(Cl)cc2n1	-35.6	-34.5
O=c1ccc2ccc(Cl)cc2[nH]1	Oc1ccc2ccc(Cl)cc2n1	2.4	2.6
O=c1ccc2ccc(Cl)[nH]c-2c1	Oc1ccc2ccc(Cl)nc2c1	-17.9	-17.7
O=C1C=Cc2ccc(Cl)nc2C1	Oc1ccc2ccc(Cl)nc2c1	-10.5	-9.8
O=C1C=CC2=CCC(=O)N=C2C1	Oc1ccc2ccc(O)nc2c1	-33.3	-32.0
O=C1C=CC2C=CC(O)=CC2=N1	Oc1ccc2ccc(O)nc2c1	-42.3	-41.5
O=C1C=CC2=CCC(=O)NC2=C1	Oc1ccc2ccc(O)nc2c1	-15.0	-14.0
O=C1CC=C2C=CC(=O)N=C2C1	Oc1ccc2ccc(O)nc2c1	-31.4	-30.2
OC1=CC=C2C=CC(=S)N=C2C1	Oc1ccc2ccc(S)nc2c1	-33.4	-33.0
O=C1C=c2[nH]c(=S)ccc2=CC1	Oc1ccc2ccc(S)nc2c1	-18.7	-18.1
O=C1C=CC2=CCC(S)=NC2=C1	Oc1ccc2ccc(S)nc2c1	-26.1	-25.5
O=C1C=CC2=CCC(=S)N=C2C1	Oc1ccc2ccc(S)nc2c1	-37.3	-36.6
O=c1ccc2ccccc2[nH]1	Oc1ccc2ccccc2n1	2.9	3.1
S=C1CC=c2ccc(-c3ccccc3)cc2=N1	Sc1ccc2ccc(-c3ccccc3)cc2n1	-37.9	-37.8
S=c1ccc2ccc(-c3ccccc3)cc2[nH]1	Sc1ccc2ccc(-c3ccccc3)cc2n1	2.4	2.0
S=C1C=Cc2ccc(-c3ccccc3)nc2C1	Sc1ccc2ccc(-c3ccccc3)nc2c1	-15.6	-15.6
S=c1ccc2ccc(-c3ccccc3)[nH]c-2c1	Sc1ccc2ccc(-c3ccccc3)nc2c1	-15.6	-16.0
SC1=Nc2cc(=C3CC3)ccc2=CC1	Sc1ccc2ccc(C3CC3)cc2n1	-42.6	-41.6
SC1=CC=c2ccc(=C3CC3)cc2N1	Sc1ccc2ccc(C3CC3)cc2n1	-41.3	-40.0
S=c1ccc2ccc(C3CC3)cc2[nH]1	Sc1ccc2ccc(C3CC3)cc2n1	2.5	2.1
S=C1CC=c2ccc(C3CC3)cc2=N1	Sc1ccc2ccc(C3CC3)cc2n1	-37.9	-37.5
S=C1C=Cc2ccc(C3CC3)nc2C1	Sc1ccc2ccc(C3CC3)nc2c1	-17.4	-17.4
S=c1ccc2ccc(C3CC3)[nH]c-2c1	Sc1ccc2ccc(C3CC3)nc2c1	-17.4	-17.7
S=c1ccc2ccccc2[nH]1	Sc1ccc2ccccc2n1	2.3	2.0
S=c1ccc2ccc[nH]c-2c1	Sc1ccc2cccnc2c1	-15.6	-16.0
S=C1C=Cc2cccnc2C1	Sc1ccc2cccnc2c1	-15.8	-15.7